Computed geometry and vibrations (isolated molecules, Å, at the energy minimum)

CP(C)N1CN[C@@]2(OCCN)C[C@H](C(N)=O)C[C@]12C(=O)O, C12H23N4O4P:

44
C12H23N4O4P
C -3.948 0.137 1.921
P -2.170 -0.302 1.954
C -2.289 -1.935 1.113
N -1.596 0.781 0.772
C -2.117 0.884 -0.628
N -0.995 1.267 -1.505
C 0.139 0.769 -0.759
O 0.110 -0.648 -0.809
C 0.086 -1.195 -2.121
C 0.359 -2.680 -1.995
N 1.681 -3.045 -1.517
C 1.580 1.226 -0.912
C 2.155 0.916 0.526
C 3.262 -0.121 0.463
N 4.469 0.367 0.068
O 3.094 -1.302 0.698
C 0.971 0.459 1.425
C -0.186 1.119 0.693
C -0.142 2.634 0.936
O -0.210 3.509 0.105
O -0.092 2.912 2.250
H -4.369 0.088 0.916
H -4.491 -0.565 2.554
H -4.086 1.140 2.321
H -2.883 -1.917 0.198
H -2.756 -2.631 1.812
H -1.289 -2.296 0.883
H -2.511 -0.085 -0.936
H -2.905 1.631 -0.703
H -0.930 2.277 -1.527
H 0.852 -0.722 -2.747
H -0.885 -1.010 -2.587
H 0.198 -3.140 -2.972
H -0.383 -3.108 -1.318
H 2.388 -2.744 -2.176
H 1.888 -2.577 -0.642
H 2.102 0.667 -1.686
H 1.649 2.287 -1.139
H 2.583 1.837 0.929
H 4.630 1.349 -0.039
H 5.243 -0.269 0.010
H 0.887 -0.623 1.393
H 1.087 0.785 2.453
H -0.177 3.871 2.326

Vibrational wavenumbers, cm⁻¹: 23, 31, 44, 60, 62, 68, 95, 110, 128, 146, 158, 162, 172, 184, 211, 221, 224, 230, 237, 275, 287, 315, 319, 342, 353, 370, 390, 392, 419, 444, 476, 506, 568, 578, 593, 616, 640, 665, 681, 707, 713, 730, 755, 776, 809, 816, 826, 861, 870, 889, 900, 905, 909, 924, 937, 963, 975, 995, 1022, 1034, 1040, 1058, 1062, 1096, 1107, 1128, 1143, 1151, 1176, 1197, 1211, 1219, 1230, 1237, 1262, 1276, 1283, 1293, 1298, 1312, 1323, 1326, 1341, 1376, 1387, 1389, 1396, 1409, 1423, 1458, 1466, 1470, 1475, 1480, 1487, 1491, 1502, 1518, 1525, 1628, 1675, 1764, 1779, 3000, 3025, 3027, 3038, 3044, 3050, 3060, 3084, 3087, 3098, 3106, 3111, 3111, 3131, 3135, 3138, 3171, 3493, 3535, 3576, 3607, 3748, 3765
Zero-point energy: 969.7 kJ/mol
Entropy at 298.15 K (vibrations below 60 cm^-1 counted as 60): 658.9 J/(mol K)
Rotational constants (GHz): 0.374, 0.267, 0.208

CO[C@@H]1C[C@H](N(C)C)c2cc(/C=N/O)sc2O1, C11H16N2O3S:

33
C11H16N2O3S
C 3.337 -2.527 -1.748
O 3.139 -1.546 -0.740
C 1.952 -0.867 -0.868
C 1.898 0.255 0.141
C 0.609 1.079 -0.033
N 0.307 2.018 1.044
C 0.150 1.396 2.348
C 1.266 3.104 1.107
C -0.529 0.124 -0.242
C -1.922 0.406 -0.184
C -2.707 -0.695 -0.399
C -4.149 -0.735 -0.379
N -4.775 -1.828 -0.601
O -6.158 -1.621 -0.522
S -1.759 -2.116 -0.701
C -0.311 -1.198 -0.509
O 0.882 -1.812 -0.639
H 3.275 -2.073 -2.740
H 2.600 -3.324 -1.668
H 4.332 -2.930 -1.596
H 1.817 -0.497 -1.896
H 2.783 0.875 0.009
H 1.939 -0.198 1.132
H 0.721 1.696 -0.931
H -0.538 0.556 2.278
H 1.097 1.039 2.775
H -0.270 2.129 3.036
H 2.267 2.782 1.428
H 0.913 3.850 1.817
H 1.352 3.577 0.128
H -2.321 1.386 0.032
H -4.688 0.186 -0.171
H -6.509 -2.494 -0.706

Vibrational wavenumbers, cm⁻¹: 44, 61, 74, 80, 97, 111, 124, 155, 165, 190, 227, 246, 256, 265, 286, 307, 324, 351, 389, 394, 408, 417, 434, 477, 492, 547, 559, 602, 606, 678, 716, 742, 818, 851, 858, 872, 951, 963, 990, 1013, 1048, 1067, 1073, 1101, 1120, 1124, 1169, 1184, 1188, 1197, 1213, 1232, 1236, 1259, 1272, 1278, 1306, 1326, 1336, 1380, 1398, 1405, 1426, 1443, 1458, 1470, 1482, 1489, 1490, 1499, 1505, 1513, 1521, 1527, 1536, 1617, 1668, 2956, 2963, 2964, 3007, 3024, 3066, 3070, 3077, 3108, 3117, 3125, 3126, 3128, 3160, 3214, 3848
Zero-point energy: 703.7 kJ/mol
Entropy at 298.15 K (vibrations below 60 cm^-1 counted as 60): 558.8 J/(mol K)
Rotational constants (GHz): 0.602, 0.261, 0.190

NCc1nccc(N)n1, C5H8N4:

17
C5H8N4
N 0.365 -1.343 -2.824
C 0.241 -0.073 -2.136
C 0.142 -0.126 -0.627
N 0.500 -1.250 -0.019
C 0.429 -1.229 1.323
C 0.021 -0.129 2.039
C -0.330 1.006 1.290
N -0.704 2.173 1.888
N -0.274 1.003 -0.040
H -0.488 -1.874 -2.703
H 1.082 -1.893 -2.367
H 1.107 0.547 -2.377
H -0.628 0.465 -2.512
H 0.717 -2.140 1.832
H -0.019 -0.135 3.118
H -1.032 2.142 2.834
H -1.126 2.855 1.283

Vibrational wavenumbers, cm⁻¹: 28, 155, 194, 202, 245, 350, 372, 428, 469, 488, 558, 610, 662, 772, 781, 829, 915, 932, 972, 1000, 1003, 1091, 1121, 1155, 1193, 1243, 1316, 1357, 1386, 1394, 1445, 1480, 1506, 1619, 1627, 1660, 1682, 3044, 3104, 3176, 3208, 3505, 3579, 3601, 3729
Zero-point energy: 366.0 kJ/mol
Entropy at 298.15 K (vibrations below 60 cm^-1 counted as 60): 375.6 J/(mol K)
Rotational constants (GHz): 3.704, 1.166, 0.899

O=CCC(=O)Nc1cccc(F)c1, C9H8FNO2:

21
C9H8FNO2
O -0.645 -1.386 3.009
C -0.604 -2.505 2.548
C -0.286 -2.875 1.127
C -0.073 -1.825 0.043
O 0.088 -2.197 -1.104
N -0.070 -0.533 0.460
C 0.097 0.623 -0.319
C 0.026 1.847 0.353
C 0.181 3.034 -0.344
C 0.409 3.028 -1.717
C 0.475 1.802 -2.348
F 0.695 1.772 -3.673
C 0.326 0.591 -1.694
H -0.807 -3.370 3.200
H -1.074 -3.544 0.773
H 0.611 -3.499 1.152
H -0.241 -0.399 1.448
H -0.151 1.861 1.420
H 0.124 3.974 0.185
H 0.534 3.937 -2.285
H 0.385 -0.338 -2.234

Vibrational wavenumbers, cm⁻¹: 27, 43, 74, 112, 126, 197, 240, 260, 327, 339, 450, 460, 502, 524, 524, 620, 623, 694, 735, 759, 772, 791, 826, 887, 909, 910, 982, 984, 1005, 1020, 1045, 1103, 1168, 1189, 1244, 1283, 1290, 1315, 1355, 1360, 1418, 1435, 1489, 1524, 1606, 1659, 1663, 1746, 1778, 2961, 3045, 3083, 3182, 3204, 3225, 3261, 3509
Zero-point energy: 411.9 kJ/mol
Entropy at 298.15 K (vibrations below 60 cm^-1 counted as 60): 449.0 J/(mol K)
Rotational constants (GHz): 1.715, 0.432, 0.346